Bonds broken and formed (computed, isolated molecules, 298.15 K, bond dissociation enthalpies in kcal/mol, ±0.5 kcal/mol):

C=CCC(=O)CC=[N+]=[N-] + chlorine, ClCl -> vinyl chloride, C=CCl + [N-]=[N+]=CCC(=O)CCl; broken C-C in C=CCC(=O)CC=[N+]=[N-] 94.5, Cl-Cl in chlorine, ClCl 57.8; formed C-Cl in vinyl chloride, C=CCl 94.6, C-Cl in [N-]=[N+]=CCC(=O)CCl 75.8; ΔH 152.3 - 170.4 = -18.1 kcal/mol